Geometry and vibrations (calculated, gas phase, Å, at the energy minimum):

**C=C[C@]1([C@@H](C)CN(C)CCC(=O)O)C[C@H](OC(F)(F)F)[C@H](OC)S1, C15H24F3NO4S**

48
C=C[C@]1([C@@H](C)CN(C)CCC(=O)O)C[C@H](OC(F)(F)F)[C@H](OC)S1
C 0.15 -2.43 -2.81
H 2.21 2.00 2.62
H -1.91 1.05 2.05
O -0.24 2.03 4.04
H 1.48 -1.92 0.22
H -1.31 3.49 -2.25
H 1.58 -3.41 -0.71
H -0.79 -2.09 -3.25
C -0.05 -4.39 -4.36
C -1.05 1.66 1.77
H 2.97 4.21 2.44
S 1.30 1.63 0.44
H 0.37 3.13 -1.58
C 0.24 -3.94 -2.95
H 0.96 -1.96 -3.38
C -0.70 -0.23 0.07
C 2.07 4.43 1.85
C 1.44 -2.33 -0.79
C -0.53 1.28 0.37
H 2.29 4.27 0.79
F 0.54 0.33 5.25
H -0.83 -0.31 -2.06
H -2.57 -0.66 1.12
H 0.81 -0.00 -1.50
H -0.13 -0.76 0.84
F -0.86 1.74 6.08
C -2.14 -0.73 0.13
H -2.31 1.98 -0.68
C -0.51 1.12 4.97
C -1.23 2.11 -0.67
H -0.49 -4.42 -2.29
H 1.77 5.46 2.01
F -1.51 0.29 4.62
C -0.11 -0.59 -1.30
H -1.35 2.71 1.78
H -0.08 -5.92 -5.41
N 0.17 -2.02 -1.41
O 0.15 -5.71 -4.50
C -0.69 2.95 -1.55
C 0.09 1.49 2.75
O 0.99 3.62 2.26
H 0.38 0.45 2.85
H -2.78 -0.18 -0.57
C 1.26 2.26 2.15
O -0.43 -3.69 -5.26
H 2.29 -1.91 -1.36
H -2.15 -1.78 -0.17
H 1.22 -4.33 -2.68

Frequencies (harmonic, cm-1): 13, 19, 23, 26, 37, 41, 56, 64, 68, 76, 98, 112, 123, 131, 166, 182, 190, 206, 223, 229, 240, 249, 256, 291, 295, 308, 334, 349, 388, 402, 412, 441, 459, 467, 473, 483, 512, 525, 531, 558, 623, 628, 634, 645, 656, 668, 709, 731, 769, 807, 839, 877, 893, 910, 923, 929, 945, 950, 958, 975, 1021, 1043, 1055, 1074, 1085, 1094, 1097, 1098, 1111, 1122, 1136, 1151, 1160, 1166, 1179, 1184, 1198, 1204, 1220, 1226, 1237, 1260, 1265, 1281, 1304, 1308, 1321, 1328, 1331, 1335, 1341, 1362, 1373, 1374, 1382, 1406, 1417, 1429, 1446, 1448, 1463, 1474, 1477, 1488, 1495, 1499, 1502, 1505, 1509, 1514, 1517, 1523, 1688, 1817, 2939, 2945, 2950, 3008, 3036, 3040, 3043, 3058, 3072, 3074, 3081, 3092, 3096, 3096, 3112, 3118, 3126, 3136, 3137, 3148, 3154, 3155, 3244, 3774
Zero-point energy: 10.650 eV
Entropy at 298.15 K (vibrations below 60 cm^-1 counted as 60): 737.7 J/(mol K)
Rotational constants (GHz): 0.368, 0.089, 0.080

**C=C[C@]1([C@H](C)CO)[C@H](COCO)[C@@H]1[N+](=O)[O-], C10H17NO5**

33
C=C[C@]1([C@H](C)CO)[C@H](COCO)[C@@H]1[N+](=O)[O-]
H -0.88 -3.53 2.17
C 1.74 1.08 -0.05
H 0.52 -2.88 3.08
O -0.51 -1.96 -1.66
H -1.04 1.99 -2.61
O 2.63 3.07 0.61
H 0.21 0.00 2.22
H -1.79 -0.34 -1.94
H -1.94 -0.29 0.64
C -0.39 -2.62 2.53
C -1.89 0.78 0.57
H 0.68 2.39 -2.65
C -0.81 -0.72 -2.26
C 0.25 0.36 -2.01
C -0.82 1.39 0.07
H 2.54 1.14 -0.77
H -0.80 2.48 0.02
C 0.75 -0.75 1.66
H -2.07 -1.82 3.06
H -0.03 1.36 -3.90
H 1.65 -1.06 -0.27
C -0.05 1.60 -2.84
O 1.22 2.12 1.96
H -2.73 1.36 0.93
C 1.18 -0.27 0.31
O -0.08 -1.88 1.39
H 1.21 -0.06 -2.32
H -0.86 -0.91 -3.33
H -0.53 -1.88 -0.70
N 1.87 2.16 0.93
H 1.62 -1.07 2.25
O -1.19 -1.92 3.44
C 0.35 0.68 -0.52

Frequencies (harmonic, cm-1): 30, 36, 62, 62, 86, 98, 106, 145, 168, 185, 211, 213, 236, 238, 260, 282, 328, 346, 357, 379, 428, 468, 497, 525, 552, 596, 646, 672, 690, 760, 784, 865, 895, 900, 940, 954, 968, 978, 1012, 1020, 1029, 1057, 1072, 1086, 1094, 1104, 1121, 1137, 1141, 1156, 1178, 1222, 1240, 1271, 1299, 1310, 1324, 1336, 1350, 1376, 1398, 1398, 1404, 1408, 1415, 1429, 1447, 1463, 1482, 1504, 1507, 1515, 1522, 1531, 1600, 1684, 3017, 3026, 3029, 3036, 3050, 3092, 3112, 3113, 3118, 3146, 3150, 3154, 3166, 3222, 3243, 3766, 3838
Zero-point energy: 7.493 eV
Entropy at 298.15 K (vibrations below 60 cm^-1 counted as 60): 559.3 J/(mol K)
Rotational constants (GHz): 0.597, 0.454, 0.316

**C=C[C@]1([C@H](C)CO)[C@H]([N+](=O)[O-])[C@H]1COCO, C10H17NO5**

33
C=C[C@]1([C@H](C)CO)[C@H]([N+](=O)[O-])[C@H]1COCO
H -1.74 -0.76 1.16
H -2.67 0.21 0.01
C -0.43 2.51 1.16
C -1.99 -0.63 0.11
C -0.74 -0.37 -0.69
N 1.53 -1.45 -1.21
H -0.45 1.51 -2.71
H 2.10 1.63 -1.02
O -2.71 -1.76 -0.37
H 2.70 -0.17 1.01
H -2.18 -3.53 1.44
H -0.48 2.93 2.17
O 2.70 -1.46 -0.83
C 1.08 1.36 -1.26
H 1.16 2.32 -3.12
C 0.33 1.19 1.17
H -1.44 2.38 0.80
H -1.12 -2.88 -1.06
O 2.47 0.18 1.88
H -0.88 -0.38 -1.77
H -2.68 -3.70 -0.76
C 0.56 -0.94 -0.24
H 0.07 3.24 0.52
C 1.74 1.38 1.73
C 0.56 1.75 -2.42
C -1.98 -2.95 -0.39
H -0.17 0.49 1.84
H 2.29 2.11 1.12
O 1.16 -1.81 -2.32
O -1.45 -3.30 0.86
H 1.66 1.81 2.73
C 0.36 0.56 -0.22
H 0.65 -1.46 0.70

Frequencies (harmonic, cm-1): 42, 45, 52, 56, 64, 99, 106, 127, 156, 176, 202, 210, 234, 252, 264, 287, 308, 357, 382, 418, 451, 475, 497, 506, 522, 593, 606, 653, 717, 726, 797, 883, 899, 908, 945, 948, 956, 968, 1004, 1015, 1042, 1046, 1061, 1070, 1090, 1107, 1123, 1129, 1155, 1161, 1163, 1210, 1252, 1265, 1291, 1314, 1329, 1334, 1349, 1386, 1394, 1398, 1406, 1408, 1414, 1428, 1451, 1459, 1488, 1502, 1504, 1509, 1519, 1539, 1596, 1690, 3016, 3037, 3048, 3063, 3066, 3093, 3112, 3115, 3117, 3122, 3149, 3157, 3182, 3207, 3245, 3774, 3835
Zero-point energy: 7.490 eV
Entropy at 298.15 K (vibrations below 60 cm^-1 counted as 60): 563.3 J/(mol K)
Rotational constants (GHz): 0.619, 0.417, 0.371

**C=C[C@]1([C@H](C)CO)[C@@H](COCO)[C@@H]1[N+](=O)[O-], C10H17NO5**

33
C=C[C@]1([C@H](C)CO)[C@@H](COCO)[C@@H]1[N+](=O)[O-]
C -2.05 0.75 -1.02
C 1.64 0.58 1.35
C 0.19 0.00 -1.93
C 0.63 -0.53 1.41
H -1.08 0.83 1.95
H -2.10 1.52 -1.78
H 0.98 -1.48 1.79
C -0.77 -0.20 1.80
O 3.31 1.55 -1.61
H -2.90 -1.97 0.51
H -0.10 1.57 -3.09
H 1.09 -0.53 -1.64
C -0.86 -2.02 -0.04
C -0.47 -0.65 0.39
O 2.38 0.44 0.15
O -1.00 -2.13 3.05
H 2.39 2.48 -0.02
H -0.11 1.33 -0.32
C -2.09 -2.53 0.06
H -2.56 -0.14 -1.40
O 0.65 1.13 -2.68
H -0.07 -2.62 -0.49
H -2.31 -3.52 -0.29
N -1.51 -1.08 2.71
H 1.14 1.56 1.37
C -0.59 0.42 -0.69
H 2.30 0.54 2.22
H -2.58 1.11 -0.15
C 3.04 1.63 -0.27
O -2.62 -0.69 3.05
H -0.41 -0.65 -2.56
H 2.46 1.54 -2.09
H 3.99 1.74 0.25

Frequencies (harmonic, cm-1): 55, 62, 75, 81, 99, 110, 122, 140, 151, 175, 196, 211, 226, 234, 243, 264, 289, 313, 321, 352, 439, 456, 485, 529, 583, 619, 656, 677, 725, 754, 801, 865, 886, 923, 947, 964, 980, 997, 1017, 1019, 1034, 1057, 1059, 1080, 1102, 1116, 1126, 1133, 1154, 1158, 1187, 1226, 1242, 1256, 1278, 1296, 1320, 1325, 1337, 1368, 1386, 1400, 1404, 1416, 1441, 1447, 1456, 1472, 1485, 1501, 1509, 1515, 1529, 1545, 1603, 1683, 2957, 2992, 3030, 3032, 3037, 3063, 3069, 3102, 3120, 3144, 3145, 3156, 3183, 3212, 3240, 3702, 3855
Zero-point energy: 7.484 eV
Entropy at 298.15 K (vibrations below 60 cm^-1 counted as 60): 557.6 J/(mol K)
Rotational constants (GHz): 0.846, 0.353, 0.292